Calculated positions (bohr), a molecule relaxed and distorted. Atoms in the order of the SMILES, hydrogens last

O=C(OCCO)OCc1ccco1

Relaxed:
Positions:
O1 -0.082 1.167 -2.087
C2 0.018 -0.907 -1.161
O3 1.733 -2.681 -1.676
C4 3.547 -2.013 -3.594
C5 2.522 -2.715 -6.159
O6 2.072 -5.342 -6.363
O7 -1.571 -1.848 0.549
C8 -3.445 -0.066 1.429
C9 -2.425 1.656 3.374
C10 -1.430 4.017 3.275
C11 -0.728 4.651 5.806
C12 -1.346 2.621 7.239
O13 -2.386 0.772 5.797
H14 5.210 -3.127 -3.147
H15 3.961 -0.004 -3.477
H16 3.917 -2.241 -7.595
H17 0.807 -1.626 -6.538
H18 0.990 -5.816 -4.986
H19 -4.932 -1.244 2.212
H20 -4.150 1.010 -0.169
H21 -1.209 5.134 1.590
H22 0.117 6.378 6.465
H23 -1.185 2.214 9.220

0.3757 hartree higher:
Positions:
O1 -0.163 0.965 -2.249
C2 0.168 -0.769 -0.885
O3 1.390 -2.754 -1.833
C4 3.522 -2.169 -3.916
C5 2.228 -2.805 -6.202
O6 1.721 -5.127 -6.271
O7 -1.505 -1.903 0.465
C8 -3.345 -0.237 1.444
C9 -2.195 1.940 3.195
C10 -1.318 3.986 3.581
C11 -0.951 4.344 5.778
C12 -1.623 2.593 7.360
O13 -2.138 0.676 5.875
H14 5.350 -3.280 -2.790
H15 3.687 -0.169 -3.635
H16 3.962 -2.281 -7.483
H17 0.783 -1.433 -6.690
H18 1.025 -5.802 -4.965
H19 -4.890 -1.495 2.140
H20 -4.004 1.436 0.002
H21 -1.466 5.070 1.536
H22 0.181 6.638 6.282
H23 -1.372 1.840 9.056